Acidities (computed, gas phase, 298.15 K, ±2 kJ/mol)

**CC(C)(C)c1c[nH]c2cc(S)ccc12**

ion formed                      atom  deprotonation enthalpy (kJ/mol)
CC(C)(C)c1c[nH]c2cc([S-])ccc12  S     1427
CC(C)(C)c1c[n-]c2cc(S)ccc12     N     1440

**c1ncc2[nH]ncc2n1**

ion formed        atom  deprotonation enthalpy (kJ/mol)
c1ncc2[n-]ncc2n1  N     1404

**OB(OC(F)(F)F)c1cnoc1**

ion formed               atom  deprotonation enthalpy (kJ/mol)
[O-]B(OC(F)(F)F)c1cnoc1  O     1374

**O=C1OCC(CCO)C1F**

ion formed          atom  deprotonation enthalpy (kJ/mol)
O=C1OCC(CC[O-])C1F  O     1501
O=C1OCC(CCO)[C-]1F  C     1508